A distorted molecule: calculated forces (hartree/bohr, ±0.00018) and positions (bohr); atoms in the order of the SMILES, hydrogens last

C=CCOCOCc1ccccc1:

Energy above the relaxed shape: 0.0057 hartree

Forces:
C1 0.0002 0.0002 -0.0003
C2 -0.0002 -0.0003 0.0001
C3 -0.0002 0.0003 0.0000
O4 -0.0001 0.0000 0.0001
C5 0.0004 -0.0002 0.0001
O6 -0.0005 0.0002 -0.0003
C7 0.0006 -0.0002 0.0003
C8 -0.0004 -0.0003 -0.0002
C9 -0.0002 -0.0005 -0.0006
C10 0.0003 0.0000 -0.0001
C11 -0.0010 0.0006 0.0015
C12 -0.0142 0.0343 0.0627
C13 0.0000 0.0012 0.0021
H14 0.0001 0.0000 0.0001
H15 0.0000 0.0000 0.0000
H16 -0.0001 0.0000 0.0000
H17 0.0000 -0.0001 0.0000
H18 0.0003 0.0000 0.0000
H19 -0.0001 0.0000 -0.0001
H20 -0.0001 0.0000 0.0000
H21 0.0000 0.0003 -0.0001
H22 -0.0001 -0.0001 0.0001
H23 0.0000 0.0002 0.0002
H24 0.0002 0.0002 0.0002
H25 0.0000 0.0000 -0.0001
H26 0.0150 -0.0358 -0.0656
H27 0.0000 -0.0001 -0.0002

Positions:
C1 -5.616 3.754 5.793
C2 -4.788 4.380 3.502
C3 -4.676 2.568 1.348
O4 -2.197 2.641 0.312
C5 -1.972 1.203 -1.890
O6 -2.333 -1.388 -1.481
C7 -0.504 -2.460 0.181
C8 2.131 -2.380 -0.887
C9 4.047 -1.067 0.344
C10 6.479 -0.996 -0.661
C11 7.001 -2.228 -2.918
C12 5.087 -3.533 -4.170
C13 2.669 -3.609 -3.159
H14 -5.726 5.128 7.298
H15 -6.217 1.846 6.213
H16 -4.171 6.291 3.105
H17 -5.150 0.660 1.978
H18 -6.034 3.106 -0.124
H19 -3.412 1.733 -3.270
H20 -0.080 1.589 -2.611
H21 -1.118 -4.405 0.451
H22 -0.550 -1.493 2.004
H23 3.628 -0.086 2.089
H24 7.953 0.028 0.313
H25 8.885 -2.173 -3.704
H26 5.454 -4.416 -5.788
H27 1.174 -4.612 -4.130